## Conformers of CO[C@@]12CCCCCN(/C=N/c3cnco3)[C@]1(C(C)=O)CCC2 (computed, isolated molecules, atoms numbered as in the SMILES, hydrogens last, ±0.4 kJ/mol)

conformer  shape                                                                          energy above the lowest (kJ/mol)
1          C1-O2-C3-C4 59°; C8-N9-C10-N11 1°; C10-N11-C12-C13 -178°; N9-C17-C18-C19 -34°  0.00
2          C1-O2-C3-C4 76°; C8-N9-C10-N11 0°; C10-N11-C12-C13 -178°; N9-C17-C18-C19 -71°  8.43
3          C1-O2-C3-C4 54°; C8-N9-C10-N11 6°; C10-N11-C12-C13 -176°; N9-C17-C18-C19 126°  14.77
4          C1-O2-C3-C4 84°; C8-N9-C10-N11 155°; C10-N11-C12-C13 180°; N9-C17-C18-C19 27°  15.84